**Enthalpies of isomers, calculated (gas phase, 298.15 K, ±0.2 kcal/mol)**

**C5H11N5O2**

isomer,ΔH relative to the lowest isomer listed (kcal/mol)
CN[C@@H](CO)[C@H](O)c1nn[nH]n1,0.4
CN[C@@H](CO)[C@@H](O)c1nn[nH]n1,0.0

**C11H12O3**

isomer,ΔH relative to the lowest isomer listed (kcal/mol)
O=C(O)CC/C(O)=C\c1ccccc1,2.1
O=C(O)CC/C(O)=C/c1ccccc1,0.0

**C2H2O3**

isomer,ΔH relative to the lowest isomer listed (kcal/mol)
O=C/C=[O+]\[O-],1.8
O=C/C=[O+]/[O-],0.0

**C5H7NO5**

isomer,ΔH relative to the lowest isomer listed (kcal/mol)
O=C(O)C/C=C\OC[N+](=O)[O-],0.0
O=C(O)C/C=C/OC[N+](=O)[O-],0.2